Conformers of ClC[C@@H]1O[C@H]1C1CC1, computed (gas phase, atoms numbered as in the SMILES, hydrogens last, machine-learned potential, ±0.004 eV)

conformer,shape,energy above the lowest (eV)
1,Cl1-C2-C3-O4 161°; O4-C5-C6-C7 -47°,0.000
2,Cl1-C2-C3-O4 -81°; O4-C5-C6-C7 -47°,0.022
3,Cl1-C2-C3-O4 161°; O4-C5-C6-C7 -168°,0.026
4,Cl1-C2-C3-O4 163°; O4-C5-C6-C7 61°,0.045
5,Cl1-C2-C3-O4 -81°; O4-C5-C6-C7 -168°,0.052